Bond lengths and angles (calculated, isolated molecules, atoms numbered as in the SMILES, hydrogens last)

**C=C[C@@H](O/C=C/C(F)(F)F)OC(F)(F)F**

bond     length (Å)
C1=C2    1.329
C2-C3    1.497
C3-O4    1.409
O4-C5    1.358
C5=C6    1.328
C6-C7    1.483
C7-F8    1.338
C7-F9    1.342
C7-F10   1.341
C3-O11   1.421
O11-C12  1.350
C12-F13  1.318
C12-F14  1.336
C12-F15  1.329

angle       value (degrees)
C1-C2-C3    124.8
C2-C3-O4    112.1
C2-C3-O11   108.5
O4-C3-O11   110.8
C3-O4-C5    115.4
O4-C5-C6    120.3
C5-C6-C7    121.2
C6-C7-F8    112.8
C6-C7-F9    111.5
C6-C7-F10   111.7
F8-C7-F9    107.1
F8-C7-F10   107.1
F9-C7-F10   106.3
C3-O11-C12  116.2

**C=C[C@@H](O/C=C\C(N)=O)C(C)=O**

bond     length (Å)
C1=C2    1.330
C2-C3    1.498
C3-O4    1.419
O4-C5    1.360
C5=C6    1.336
C6-C7    1.483
C7-N8    1.359
C7=O9    1.219
C3-C10   1.535
C10-C11  1.500
C10=O12  1.208

angle        value (degrees)
C1-C2-C3     124.7
C2-C3-O4     109.6
C2-C3-C10    108.5
O4-C3-C10    112.0
C3-O4-C5     114.9
O4-C5-C6     123.6
C5-C6-C7     128.7
C6-C7-N8     117.4
C6-C7-O9     120.3
N8-C7-O9     122.4
C3-C10-C11   117.5
C3-C10-O12   118.5
C11-C10-O12  124.0

**C=C[C@@H](O/C=C/C(N)=O)C(F)(F)F**

bond     length (Å)
C1=C2    1.330
C2-C3    1.495
C3-O4    1.422
O4-C5    1.351
C5=C6    1.333
C6-C7    1.478
C7-N8    1.361
C7=O9    1.220
C3-C10   1.521
C10-F11  1.332
C10-F12  1.331
C10-F13  1.335

angle        value (degrees)
C1-C2-C3     122.3
C2-C3-O4     111.9
C2-C3-C10    112.0
O4-C3-C10    105.1
C3-O4-C5     114.4
O4-C5-C6     121.9
C5-C6-C7     118.0
C6-C7-N8     114.6
C6-C7-O9     123.5
N8-C7-O9     121.9
C3-C10-F11   111.9
C3-C10-F12   111.4
C3-C10-F13   109.7
F11-C10-F12  107.9

**C=C[C@@H](O/C=C/C(N)=O)OC(C)=O**

bond     length (Å)
C1=C2    1.329
C2-C3    1.493
C3-O4    1.396
O4-C5    1.352
C5=C6    1.336
C6-C7    1.481
C7-N8    1.364
C7=O9    1.218
C3-O10   1.435
O10-C11  1.352
C11-C12  1.497
C11=O13  1.204

angle        value (degrees)
C1-C2-C3     124.5
C2-C3-O4     109.7
C2-C3-O10    108.2
O4-C3-O10    107.8
C3-O4-C5     117.7
O4-C5-C6     128.3
C5-C6-C7     117.6
C6-C7-N8     114.0
C6-C7-O9     123.9
N8-C7-O9     122.0
C3-O10-C11   118.2
O10-C11-C12  110.3
O10-C11-O13  124.1
C12-C11-O13  125.7